# Calculated bond dissociation enthalpies (gas phase, 298.15 K, ±2 kJ/mol)

## CC(=O)Nc1ccncc1OC(C)=O

bond	radicals formed	bond dissociation enthalpy (kJ/mol)
C-O	CC(=O)Nc1ccncc1[O] + C[C]=O (acetyl radical)	288
C-N	C[C]=O (acetyl radical) + CC(=O)Oc1cnccc1[NH]	362
C-C	[CH3] (methyl radical) + CC(=O)Oc1cnccc1N[C]=O	372
C-C	CC(=O)Nc1ccncc1O[C]=O + [CH3] (methyl radical)	391
C-H	[CH2]C(=O)Nc1ccncc1OC(C)=O + [H] (hydrogen atom)	410
C-H	[CH2]C(=O)Oc1cnccc1NC(C)=O + [H] (hydrogen atom)	412
C-O	CC(=O)Nc1[c]cncc1 + CC([O])=O	417
N-H	CC(=O)[N]c1ccncc1OC(C)=O + [H] (hydrogen atom)	418
C-H	CC(=O)Nc1ccn[c]c1OC(C)=O + [H] (hydrogen atom)	451
C-H	CC(=O)Nc1c[c]ncc1OC(C)=O + [H] (hydrogen atom)	453
C-N	CC([NH])=O + CC(=O)Oc1[c]ccnc1	465
C-H	CC(=O)Nc1[c]cncc1OC(C)=O + [H] (hydrogen atom)	477

## CC(=O)Nc1ccncc1S

bond	radicals formed	bond dissociation enthalpy (kJ/mol)
S-H	CC(=O)Nc1ccncc1[S] + [H] (hydrogen atom)	322
C-N	C[C]=O (acetyl radical) + [NH]c1ccncc1S	350
C-C	[CH3] (methyl radical) + O=[C]Nc1ccncc1S	372
C-S	CC(=O)Nc1[c]cncc1 + [SH] (sulfanyl radical)	377
C-H	[CH2]C(=O)Nc1ccncc1S + [H] (hydrogen atom)	410
N-H	CC(=O)[N]c1ccncc1S + [H] (hydrogen atom)	417
C-H	CC(=O)Nc1c[c]ncc1S + [H] (hydrogen atom)	452
C-H	CC(=O)Nc1ccn[c]c1S + [H] (hydrogen atom)	452
C-N	CC([NH])=O + Sc1[c]ccnc1	471
C-H	CC(=O)Nc1[c]cncc1S + [H] (hydrogen atom)	475